Calculated proton affinities (isolated molecules, 298.15 K, ±0.6 kcal/mol)

CC1CCC2CCCSC12:

ion formed	atom	proton affinity (kcal/mol)
CC1CCC2CCC[SH+]C12	S	208.8

CC(=O)Oc1cccc(C(=O)OCC#N)c1:

ion formed	atom	proton affinity (kcal/mol)
CC(=[OH+])Oc1cccc(C(=O)OCC#N)c1	O	195.7
CC(=O)Oc1cccc(C(=[OH+])OCC#N)c1	O	194.7